Proton affinities of COB(OC(F)(F)F)n1ncnn1 (calculated, gas phase, 298.15 K, machine-learned potential, ±0.02 eV)

ion formed: atom; proton affinity (eV)
COB(OC(F)(F)F)n1nc[nH+]n1: N; 8.679
COB(OC(F)(F)F)n1nnc[nH+]1: N; 8.369
COB(OC(F)(F)F)n1ncn[nH+]1: N; 8.125
C[OH+]B(OC(F)(F)F)n1ncnn1: O; 7.335
COB([OH+]C(F)(F)F)n1ncnn1: O; 7.172